Interaction energies (computed, isolated molecules, molecules kept rigid in the shapes that they have in contact, zero with the same shapes far apart, ±0.1 kcal/mol):

**N=C(O)CBr and formaldehyde (C=O), H···O**

| distance (Å) | energy (kcal/mol) |
| --- | --- |
| 1.38 | -2.2 |
| 1.58 | -8.7 |
| 1.78 | -10.1 |
| 1.98 | -9.4 |
| 2.18 | -8.0 |
| 2.48 | -5.9 |
| 2.78 | -4.2 |
| 3.28 | -2.5 |
| 3.78 | -1.5 |
| 4.78 | -0.6 |
| 5.78 | -0.3 |
| 7.78 | -0.1 |

**CCCCC=O and phenol (Oc1ccccc1), O···H**

| distance (Å) | energy (kcal/mol) |
| --- | --- |
| 1.48 | -3.4 |
| 1.68 | -7.5 |
| 1.88 | -8.4 |
| 2.08 | -7.9 |
| 2.28 | -7.0 |
| 2.58 | -5.5 |
| 2.88 | -4.2 |
| 3.38 | -2.7 |
| 3.88 | -1.8 |
| 4.88 | -0.8 |
| 5.88 | -0.4 |
| 7.88 | -0.2 |

**NC[C@@H](F)Cl and chloroform (ClC(Cl)Cl), H···Cl**

| distance (Å) | energy (kcal/mol) |
| --- | --- |
| 2.45 | -3.1 |
| 2.65 | -5.2 |
| 2.85 | -5.7 |
| 3.05 | -5.4 |
| 3.25 | -4.7 |
| 3.55 | -3.6 |
| 3.85 | -2.7 |
| 4.35 | -1.6 |
| 4.85 | -0.9 |
| 5.85 | -0.3 |
| 6.85 | -0.1 |
| 8.85 | 0.0 |

**O=C=NCS and dimethyl ether (COC), S···O**

| distance (Å) | energy (kcal/mol) |
| --- | --- |
| 3.01 | -4.5 |
| 3.21 | -6.2 |
| 3.41 | -6.6 |
| 3.61 | -6.3 |
| 3.81 | -5.7 |
| 4.11 | -4.7 |
| 4.41 | -3.6 |
| 4.91 | -2.3 |
| 5.41 | -1.4 |
| 6.41 | -0.6 |
| 7.41 | -0.2 |
| 9.41 | -0.1 |